# Reaction enthalpies from bond strengths (computed, isolated molecules, 298.15 K, bond dissociation enthalpies in kJ/mol, from a machine-learned potential, ±3 kJ/mol)

NCc1ccc(O)nn1 + S -> NCc1ccc(S)nn1 + O; broken C-O in NCc1ccc(O)nn1 483.1, S-H in S 380.5; formed C-S in NCc1ccc(S)nn1 359.9, O-H in O 496.4; ΔH 863.6 - 856.3 = 7.3 kJ/mol

CC(=O)OC(=O)Cc1ccc(C)cc1 + CCl -> CC(=O)Cc1ccc(C)cc1 + CC(=O)OCl; broken C-O in CC(=O)OC(=O)Cc1ccc(C)cc1 379.2, C-Cl in CCl 349.7; formed C-C in CC(=O)Cc1ccc(C)cc1 355.1, O-Cl in CC(=O)OCl 196.7; ΔH 728.9 - 551.8 = 177.1 kJ/mol

Oc1cc(Cc2ccccc2)ccn1 + O -> Oc1ccccc1 + Cc1ccnc(O)c1; broken C-C in Oc1cc(Cc2ccccc2)ccn1 384.5, O-H in O 496.4; formed C-O in Oc1ccccc1 465.9, C-H in Cc1ccnc(O)c1 381.6; ΔH 880.9 - 847.5 = 33.4 kJ/mol